Deprotonation enthalpies of CNC=CCC(C)(CS(N)(=O)=O)c1ccc(N(C)C)cn1, calculated (gas phase, 298.15 K, from a machine-learned potential, ±3 kJ/mol)

ion formed	atom	deprotonation enthalpy (kJ/mol)
CNC=CCC(C)(CS([NH-])(=O)=O)c1ccc(N(C)C)cn1	N	1437
C[N-]C=CCC(C)(CS(N)(=O)=O)c1ccc(N(C)C)cn1	N	1523
CNC=CCC(C)([CH-]S(N)(=O)=O)c1ccc(N(C)C)cn1	C	1533